Proton affinities (calculated, isolated molecules, 298.15 K, machine-learned potential, ±0.6 kcal/mol)

N#Cc1ccc(Cc2cccc(O)c2)cc1

| ion formed | atom | proton affinity (kcal/mol) |
| --- | --- | --- |
| [NH+]#Cc1ccc(Cc2cccc(O)c2)cc1 | N | 198.5 |
| N#Cc1ccc(Cc2cccc([OH2+])c2)cc1 | O | 177.4 |

CP(C)c1noc(Br)n1

| ion formed | atom | proton affinity (kcal/mol) |
| --- | --- | --- |
| C[PH+](C)c1noc(Br)n1 | P | 214.6 |
| CP(C)c1noc(Br)[nH+]1 | N | 204.2 |
| CP(C)c1nc(Br)o[nH+]1 | N | 200.1 |